# Calculated reaction energies (isolated molecules, 298.15 K, from a machine-learned potential, ±0.6 kcal/mol)

reaction: heat of reaction (kcal/mol); Gibbs energy of reaction (kcal/mol); log10 K
CC(Br)CCC(=O)O + ammonia, N → CC(N)CCC(=O)O + hydrogen bromide, Br: 6.1; 7.6; -5.6
CC(Br)CCC(=O)O + methylamine, CN → CNC(=O)CCC(C)Br + water, O: -6.9; -6.2; 4.6
CC(Br)CCC(F)(F)F + methane, C → bromoethane, CCBr + CCCC(F)(F)F: 5.1; 2.5; -1.9
CC(Br)CCC(F)(F)F + chlorine, ClCl → FC(F)(F)CCC(Br)CCl + hydrogen chloride, Cl: -27.3; -26.7; 19.6